Computed bond dissociation enthalpies (isolated molecules, 298.15 K, some bonds left out, ±2 kJ/mol)

CN(C)c1ccc2cc(S)oc2c1

bond: radicals formed; bond dissociation enthalpy (kJ/mol)
C-H: CN(C)c1ccc2[c]c(S)oc2c1 + hydrogen atom, [H]; 510
C-H: CN(C)c1[c]c2oc(S)cc2cc1 + hydrogen atom, [H]; 477
C-H: CN(C)c1c[c]c2cc(S)oc2c1 + hydrogen atom, [H]; 473
C-H: CN(C)c1[c]cc2cc(S)oc2c1 + hydrogen atom, [H]; 467
C-S: CN(C)c1ccc2c[c]oc2c1 + sulfanyl radical, [SH]; 397
C-N: C[N]C + Sc1cc2cc[c]cc2o1; 395
C-H: [CH2]N(C)c1ccc2cc(S)oc2c1 + hydrogen atom, [H]; 377
S-H: CN(C)c1ccc2cc([S])oc2c1 + hydrogen atom, [H]; 293

NC1CC(c2ccccc2)CO1

C-H: NC1CC(c2cc[c]cc2)CO1 + hydrogen atom, [H]; 472
C-H: NC1CC(c2c[c]ccc2)CO1 + hydrogen atom, [H]; 470
C-H: NC1CC(c2[c]cccc2)CO1 + hydrogen atom, [H]; 468
N-H: [NH]C1CC(c2ccccc2)CO1 + hydrogen atom, [H]; 428
C-C: NC1C[CH]CO1 + phenyl radical, [c]1ccccc1; 420
C-H: NC1[CH]C(c2ccccc2)CO1 + hydrogen atom, [H]; 415
C-H: N[C]1CC(c2ccccc2)CO1 + hydrogen atom, [H]; 391
C-H: NC1CC(c2ccccc2)[CH]O1 + hydrogen atom, [H]; 390
C-N: amino radical, [NH2] + [CH]1CC(c2ccccc2)CO1; 367
C-H: NC1C[C](c2ccccc2)CO1 + hydrogen atom, [H]; 354